Interaction energies (calculated, gas phase, molecules kept rigid in the shapes that they have in contact, zero with the same shapes far apart, machine-learned potential, ±0.4 kJ/mol)

**Nn1cccc1 and acetamide (CC(N)=O), H···O**

| distance (Å) | interaction energy (kJ/mol) |
| --- | --- |
| 1.59 | -22 |
| 1.79 | -44 |
| 1.99 | -49 |
| 2.19 | -46 |
| 2.39 | -41 |
| 2.69 | -32 |
| 2.99 | -24 |
| 3.49 | -15 |
| 3.99 | -10 |
| 4.99 | -5 |
| 5.99 | -2 |
| 7.99 | -1 |

**C[P@@H]F and pyridine (c1ccncc1), P···N**

| distance (Å) | interaction energy (kJ/mol) |
| --- | --- |
| 2.36 | -15 |
| 2.56 | -23 |
| 2.76 | -25 |
| 2.96 | -24 |
| 3.16 | -22 |
| 3.46 | -17 |
| 3.76 | -13 |
| 4.26 | -8 |
| 4.76 | -5 |
| 5.76 | -2 |
| 6.76 | -1 |
| 8.76 | 0 |